Computed bond strengths (gas phase, 298.15 K, machine-learned potential, ±0.5 kcal/mol)

CCc1cc(CO)no1:

bond	radicals formed	bond dissociation enthalpy (kcal/mol)
C-C	methyl radical ([CH3]) + [CH2]c1cc(CO)no1	77.9
C-C	ethyl radical ([CH2]C) + OCc1c[c]on1	111.2
C-C	CCc1c[c]no1 + [CH2]O	104.3
C-O	[CH2]c1cc(CC)on1 + hydroxyl radical ([OH])	83.9
C-H	[CH2]Cc1cc(CO)no1 + hydrogen atom ([H])	102.3
C-H	C[CH]c1cc(CO)no1 + hydrogen atom ([H])	86.9
C-H	CCc1[c]c(CO)no1 + hydrogen atom ([H])	121.3
C-H	CCc1cc([CH]O)no1 + hydrogen atom ([H])	83.1
O-H	CCc1cc(C[O])no1 + hydrogen atom ([H])	106.1

O=C(CO)C(O)C(F)F:

bond	radicals formed	bond dissociation enthalpy (kcal/mol)
C-C	O=[C]C(O)C(F)F + [CH2]O	85.3
C-O	[CH2]C(=O)C(O)C(F)F + hydroxyl radical ([OH])	87.9
C-C	O=[C]CO + O[CH]C(F)F	82.3
C-O	O=C([CH]C(F)F)CO + hydroxyl radical ([OH])	90.6
C-C	O=C([CH]O)CO + F[CH]F	74.5
C-F	O=C(CO)C(O)[CH]F + fluorine atom ([F])	120.5
C-H	O=C([CH]O)C(O)C(F)F + hydrogen atom ([H])	79.6
O-H	[O]CC(=O)C(O)C(F)F + hydrogen atom ([H])	108.4
C-H	O=C(CO)[C](O)C(F)F + hydrogen atom ([H])	83.4
O-H	[O]C(C(=O)CO)C(F)F + hydrogen atom ([H])	110.3
C-H	O=C(CO)C(O)[C](F)F + hydrogen atom ([H])	103.1

SCC#CCBr:

bond	radicals formed	bond dissociation enthalpy (kcal/mol)
C-S	sulfanyl radical ([SH]) + [CH2]C#CCBr	61.0
C-C	[CH2]S + [C]#CCBr	117.5
C-C	[C]#CCS + [CH2]Br	122.1
C-Br	[CH2]C#CCS + bromine atom ([Br])	56.5
S-H	[S]CC#CCBr + hydrogen atom ([H])	87.7
C-H	S[CH]C#CCBr + hydrogen atom ([H])	82.7
C-H	SCC#C[CH]Br + hydrogen atom ([H])	87.8

CN(C)CC(=N)OCN:

bond	radicals formed	bond dissociation enthalpy (kcal/mol)
C-N	methyl radical ([CH3]) + C[N]CC(=N)OCN	78.4
C-N	C[N]C + [CH2]C(=N)OCN	74.5
C-C	[CH2]N(C)C + N=[C]OCN	86.1
C-O	CN(C)C[C]=N + NC[O]	100.0
C-O	CN(C)CC(=N)[O] + [CH2]N	82.7
C-N	[CH2]OC(=N)CN(C)C + amino radical ([NH2])	92.1
C-H	[CH2]N(C)CC(=N)OCN + hydrogen atom ([H])	93.6
C-H	CN(C)[CH]C(=N)OCN + hydrogen atom ([H])	87.5
N-H	CN(C)CC(=[N])OCN + hydrogen atom ([H])	100.1
C-H	CN(C)CC(=N)O[CH]N + hydrogen atom ([H])	98.8
N-H	CN(C)CC(=N)OC[NH] + hydrogen atom ([H])	104.4

C=CN1CCCO1:

bond	radicals formed	bond dissociation enthalpy (kcal/mol)
C-N	vinyl radical ([CH]=C) + C1C[N]OC1	78.1
C-H	[CH]=CN1CCCO1 + hydrogen atom ([H])	112.9
C-H	C=[C]N1CCCO1 + hydrogen atom ([H])	107.5
C-H	C=CN1[CH]CCO1 + hydrogen atom ([H])	92.3
C-H	C=CN1C[CH]CO1 + hydrogen atom ([H])	99.4
C-H	C=CN1CC[CH]O1 + hydrogen atom ([H])	94.6